Bond dissociation enthalpies, computed (isolated molecules, 298.15 K, from a machine-learned potential, ±0.5 kcal/mol)

CC(CS)CC(N)=O

bond	radicals formed	bond dissociation enthalpy (kcal/mol)
C-C	[CH3] + NC(=O)C[CH]CS	88.3
C-C	C[CH]CC(N)=O + [CH2]S	83.2
C-S	[CH2]C(C)CC(N)=O + [SH]	76.2
C-C	C[CH]CS + [CH2]C(N)=O	85.0
C-C	[CH2]C(C)CS + N[C]=O	88.8
C-N	CC(CS)C[C]=O + [NH2]	99.3
C-H	[CH2]C(CS)CC(N)=O + [H]	101.5
C-H	C[C](CS)CC(N)=O + [H]	95.8
C-H	CC([CH]S)CC(N)=O + [H]	95.1
S-H	CC(C[S])CC(N)=O + [H]	86.8
C-H	CC([CH]C(N)=O)CS + [H]	95.3
N-H	CC(CS)CC([NH])=O + [H]	112.6

[N-]=[N+]=CC1CC1

bond	radicals formed	bond dissociation enthalpy (kcal/mol)
C-C	[CH]=[N+]=[N-] + [CH]1CC1	95.8
C-H	[N-]=[N+]=[C]C1CC1 + [H]	92.9
C-H	[N-]=[N+]=C[C]1CC1 + [H]	83.9
C-H	[N-]=[N+]=CC1[CH]C1 + [H]	109.1

[N-]=[N+]=CCCC(=O)O

bond	radicals formed	bond dissociation enthalpy (kcal/mol)
C-C	[CH]=[N+]=[N-] + [CH2]CC(=O)O	86.4
C-C	[CH2]C=[N+]=[N-] + [CH2]C(=O)O	68.2
C-C	[CH2]CC=[N+]=[N-] + O=[C]O	93.8
C-O	[N-]=[N+]=CCC[C]=O + [OH]	109.9
C-H	[N-]=[N+]=[C]CCC(=O)O + [H]	96.4
C-H	[N-]=[N+]=C[CH]CC(=O)O + [H]	77.2
C-H	[N-]=[N+]=CC[CH]C(=O)O + [H]	94.9
O-H	[N-]=[N+]=CCCC([O])=O + [H]	110.4

CC(CC=O)N[N+](=O)[O-]

bond	radicals formed	bond dissociation enthalpy (kcal/mol)
C-C	[CH3] + O=CC[CH]N[N+](=O)[O-]	84.6
C-C	C[CH]N[N+](=O)[O-] + [CH2]C=O	78.0
C-C	[CH2]C(C)N[N+](=O)[O-] + [CH]=O	84.9
C-N	C[CH]CC=O + [NH][N+](=O)[O-]	91.8
C-H	[CH2]C(CC=O)N[N+](=O)[O-] + [H]	103.0
C-H	C[C](CC=O)N[N+](=O)[O-] + [H]	96.8
C-H	CC([CH]C=O)N[N+](=O)[O-] + [H]	92.8
C-H	CC(C[C]=O)N[N+](=O)[O-] + [H]	90.0
N-H	CC(CC=O)[N][N+](=O)[O-] + [H]	101.9
N-N	CC([NH])CC=O + O=[N+][O-]	51.6